Reaction energies, calculated (isolated molecules, 298.15 K, ±0.03 eV)

{"reaction": "CC(=O)c1csnn1 + hydrogen cyanide (C#N) ⇌ CC(O)(C#N)c1csnn1", "reaction_enthalpy_ev": -0.297, "gibbs_energy_of_reaction_ev": 0.204}
{"reaction": "CC(=O)c1csnn1 + methylamine (CN) ⇌ CN=C(C)c1csnn1 + water (O)", "reaction_enthalpy_ev": -0.074, "gibbs_energy_of_reaction_ev": -0.036}
{"reaction": "CC(=O)c1csnn1 + chlorine (ClCl) ⇌ CC(=O)c1nnsc1Cl + hydrogen chloride (Cl)", "reaction_enthalpy_ev": -0.910, "gibbs_energy_of_reaction_ev": -0.885}
{"reaction": "CC(=O)c1csnn1 + water (O) ⇌ CC(O)(O)c1csnn1", "reaction_enthalpy_ev": -0.120, "gibbs_energy_of_reaction_ev": 0.397}
{"reaction": "CC(=O)c1nc[nH]n1 + hydrogen ([H][H]) ⇌ CC(O)c1nc[nH]n1", "reaction_enthalpy_ev": -0.719, "gibbs_energy_of_reaction_ev": -0.328}
{"reaction": "CC(=O)c1nc[nH]n1 + chlorine (ClCl) ⇌ O=C(CCl)c1nc[nH]n1 + hydrogen chloride (Cl)", "reaction_enthalpy_ev": -1.041, "gibbs_energy_of_reaction_ev": -1.015}
{"reaction": "CC(=O)c1nc[nH]n1 + water (O) ⇌ CC(O)(O)c1nc[nH]n1", "reaction_enthalpy_ev": -0.265, "gibbs_energy_of_reaction_ev": 0.251}
{"reaction": "CC(=O)c1nc[nH]n1 + hydrogen cyanide (C#N) ⇌ CC(O)(C#N)c1nc[nH]n1", "reaction_enthalpy_ev": -0.496, "gibbs_energy_of_reaction_ev": 0.007}